**Bond dissociation enthalpies, computed (gas phase, 298.15 K, machine-learned potential, ±0.5 kcal/mol)**

C#CCC(=O)OC(C=C)C(C)=O

bond	radicals formed	bond dissociation enthalpy (kcal/mol)
C-C	C#CCC(=O)O[CH]C=C + acetyl radical, C[C]=O	67.0
C-O	C#CCC([O])=O + C=C[CH]C(C)=O	69.7
C-H	C#CCC(=O)O[C](C=C)C(C)=O + hydrogen atom, [H]	80.9
C-C	C#C[CH2] + C=CC(O[C]=O)C(C)=O	81.0
C-H	C#C[CH]C(=O)OC(C=C)C(C)=O + hydrogen atom, [H]	86.0
C-C	C#CCC(=O)OC([C]=O)C=C + methyl radical, [CH3]	87.1
C-C	C#CCC(=O)O[CH]C(C)=O + vinyl radical, [CH]=C	91.5
C-H	C#CCC(=O)OC(C=C)C([CH2])=O + hydrogen atom, [H]	96.8
C-O	C#CC[C]=O + C=CC([O])C(C)=O	98.5
C-H	C#CCC(=O)OC([C]=C)C(C)=O + hydrogen atom, [H]	110.5
C-H	[CH]=CC(OC(=O)CC#C)C(C)=O + hydrogen atom, [H]	111.8
C-C	[C]#C + [CH2]C(=O)OC(C=C)C(C)=O	118.8
C-H	[C]#CCC(=O)OC(C=C)C(C)=O + hydrogen atom, [H]	133.7

NCC(=O)Nc1cccc(S)c1

bond	radicals formed	bond dissociation enthalpy (kcal/mol)
S-H	NCC(=O)Nc1cccc([S])c1 + hydrogen atom, [H]	80.6
C-C	[CH2]N + O=[C]Nc1cccc(S)c1	83.3
C-H	N[CH]C(=O)Nc1cccc(S)c1 + hydrogen atom, [H]	83.4
C-N	amino radical, [NH2] + [CH2]C(=O)Nc1cccc(S)c1	84.7
C-N	NC[C]=O + [NH]c1cccc(S)c1	85.8
C-S	NCC(=O)Nc1c[c]ccc1 + sulfanyl radical, [SH]	88.0
N-H	NCC(=O)[N]c1cccc(S)c1 + hydrogen atom, [H]	99.5
N-H	[NH]CC(=O)Nc1cccc(S)c1 + hydrogen atom, [H]	100.0
C-H	NCC(=O)Nc1c[c]cc(S)c1 + hydrogen atom, [H]	112.8
C-N	[NH]C(=O)CN + Sc1c[c]ccc1	112.8
C-H	NCC(=O)Nc1[c]c(S)ccc1 + hydrogen atom, [H]	113.3
C-H	NCC(=O)Nc1[c]ccc(S)c1 + hydrogen atom, [H]	113.9
C-H	NCC(=O)Nc1cc[c]c(S)c1 + hydrogen atom, [H]	114.0